# Effects of one substituent, computed (isolated molecules, 298.15 K, machine-learned potential, ±2 kJ/mol)

## Bond dissociation enthalpy

substituent: molecule; product; bond dissociation enthalpy (kJ/mol)
methylthio: CSCCCC(=O)OO; [CH2]SC + [CH2]CC(=O)OO; 349
cyclopropyl: O=C(CCCC1CC1)OO; [CH2]CC(=O)OO + [CH2]C1CC1; 367
H: CCCC(=O)OO; [CH3] + [CH2]CC(=O)OO; 379
hydroxymethyl: O=C(CCCCO)OO; [CH2]CC(=O)OO + [CH2]CO; 379
fluoro: O=C(CCCF)OO; [CH2]CC(=O)OO + [CH2]F; 388

substituent: molecule; product; bond dissociation enthalpy (kJ/mol)
4-(trifluoromethyl)phenyl: CC(Cc1ccc(C(F)(F)F)cc1)N=O; C[CH]N=O + [CH2]c1ccc(C(F)(F)F)cc1; 197
silyl: CC(C[SiH3])N=O; C[CH]N=O + [CH2][SiH3]; 236
chloro: CC(CCl)N=O; C[CH]N=O + [CH2]Cl; 238
methyl: CCC(C)N=O; [CH2]C + C[CH]N=O; 246
methoxymethyl: COCCC(C)N=O; [CH2]COC + C[CH]N=O; 252

## Proton affinity

substituent: molecule; product; proton affinity (kJ/mol)
nitro: C#Cc1ccc([N+](=O)[O-])nn1; C#Cc1ccc([N+](=O)[O-])[nH+]n1; 858
mercapto: C#Cc1ccc(S)nn1; C#Cc1ccc(S)[nH+]n1; 908
H: C#Cc1cccnn1; C#Cc1ccc[nH+]n1; 912
tert-butyl: C#Cc1ccc(C(C)(C)C)nn1; C#Cc1ccc(C(C)(C)C)[nH+]n1; 949
benzyl: C#Cc1ccc(Cc2ccccc2)nn1; C#Cc1ccc(Cc2ccccc2)[nH+]n1; 955